Tautomers (calculated, isolated molecules, 298.15 K, machine-learned potential, ±0.5 kcal/mol)

{"tautomer_a": "OC(O)=C(NF)c1ccccc1", "tautomer_b": "O=C(O)C(NF)c1ccccc1", "delta_h_a_to_b_kcal_per_mol": -15.0, "delta_g_a_to_b_kcal_per_mol": -15.5, "b_at_equilibrium": ">99"}